**Conformers (calculated, gas phase, atoms numbered as in the SMILES, hydrogens last, from a machine-learned potential, ±0.1 kcal/mol)**

C=C[C@@H](SC#N)C(=O)OC:

conformer  shape                                                                     ΔE (kcal/mol)
1          C1-C2-C3-S4 112°; C2-C3-S4-C5 -68°; C2-C3-C7-O8 -98°; C3-C7-O9-C10 -178°  0.00
2          C1-C2-C3-S4 112°; C2-C3-S4-C5 -71°; C2-C3-C7-O8 103°; C3-C7-O9-C10 179°   0.69
3          C1-C2-C3-S4 103°; C2-C3-S4-C5 168°; C2-C3-C7-O8 -42°; C3-C7-O9-C10 175°   0.73
4          C1-C2-C3-S4 109°; C2-C3-S4-C5 53°; C2-C3-C7-O8 -28°; C3-C7-O9-C10 177°    1.18

C=C[C@@H](SC#N)C(F)(F)F:

conformer  shape                                                  ΔE (kcal/mol)
1          C1-C2-C3-S4 107°; C2-C3-S4-C5 -67°; C2-C3-C7-F8 -62°   0.00
2          C1-C2-C3-S4 116°; C2-C3-S4-C5 -160°; C2-C3-C7-F8 -56°  0.70
3          C1-C2-C3-S4 -109°; C2-C3-S4-C5 50°; C2-C3-C7-F8 173°   1.02
4          C1-C2-C3-S4 -110°; C2-C3-S4-C5 -150°; C2-C3-C7-F8 58°  1.49
5          C1-C2-C3-S4 -2°; C2-C3-S4-C5 -77°; C2-C3-C7-F8 50°     1.58